## Electron affinities of radicals, computed (gas phase, 298.15 K, ±0.03 eV)

radical: anion, electron affinity (eV)
[O]CN=CCCl: [O-]CN=CCCl, 2.529
CSC([O])=CC(=O)CCCO: CSC([O-])=CC(=O)CCCO, 3.321
CSC(O)=CC(=O)CCC[O]: CSC(O)=CC(=O)CCC[O-], 2.256
[CH2]C(=O)CNC(=O)c1cccc(CN)c1: [CH2-]C(=O)CNC(=O)c1cccc(CN)c1, 2.485
CC(=O)[CH]NC(=O)c1cccc(CN)c1: CC(=O)[CH-]NC(=O)c1cccc(CN)c1, 1.995
CC(=O)C[N]C(=O)c1cccc(CN)c1: CC(=O)C[N-]C(=O)c1cccc(CN)c1, 3.365
CC(=O)CNC(=O)c1cccc(C[NH])c1: CC(=O)CNC(=O)c1cccc(C[NH-])c1, 1.458